# Isomers, calculated (isolated molecules, 298.15 K)

## C10H12O2 (±2 kJ/mol)

| isomer | relative enthalpy (kJ/mol) |
| --- | --- |
| C=C/C=C(\COC)C(=O)C#CC | 170 |
| C=C/C=C(/C(=O)CC=C)[C@H]1CO1 | 139 |
| C=C/C=C(/C(=O)C=O)C1CCC1 | 84 |
| C=C/C=C(/C(C)=O)C(=O)C(=C)C | 0 |

## C14H17F3O (±1.2 kJ/mol)

| isomer | relative enthalpy (kJ/mol) |
| --- | --- |
| OCC[C@H]1CC[C@H](c2ccc(C(F)(F)F)cc2)C1 | 0 |
| OCC[C@H]1CC[C@@H](c2ccc(C(F)(F)F)cc2)C1 | 0 |

## C13H16N2O4S2 (±4 kJ/mol)

| isomer | relative enthalpy (kJ/mol) |
| --- | --- |
| O=S(=O)([C@H]1CCOC1)[C@@H]1CC[C@H](C#Cc2ncno2)CS1 | 341 |
| COC(=O)[C@H](C(C)(C)c1cc2scnc2cn1)S(C)(=O)=O | 0 |